Isomers, calculated (gas phase, 298.15 K, from a machine-learned potential, ±1.3 kJ/mol)

C9H19NO

isomer: relative enthalpy (kJ/mol)
CO[C@@H]1CCC[C@@H](N(C)C)C1: 0
CO[C@@H]1CCC[C@H](N(C)C)C1: 0

C13H18F5NOS

CN[C@@H]1CC[C@@H]2[C@@H](C=O)[C@@H](F)C[C@]2(C(F)(F)F)[C@@H]1SCF: 0
CN[C@@H]1CC[C@@H]2[C@@H](C=O)[C@H](F)C[C@]2(C(F)(F)F)[C@H]1SCF: 2
CN[C@@H]1CC[C@@H]2[C@@H](C=O)[C@H](F)C[C@@]2(C(F)(F)F)[C@H]1SCF: 34
CN[C@@H]1CC[C@@H]2[C@H](C=O)[C@@H](F)C[C@@]2(C(F)(F)F)[C@H]1SCF: 40

C11H17N7OSi

C[Si](C)(C)n1nnc(/C=N\OCCc2cnccn2)n1: 0
C[Si](C)(C)n1nnc(/C=N/OCCc2cnccn2)n1: 5